**Isomers, computed (isolated molecules, 298.15 K)**

C8H11ClOS (±0.2 kcal/mol)

| isomer | ΔH relative to the lowest isomer listed (kcal/mol) |
| --- | --- |
| C=C[C@@H](CCl)S/C=C/C(C)=O | 0.0 |
| C=C[C@@H](CCl)S/C=C\C(C)=O | 2.0 |

C6H8ClF3O (±0.2 kcal/mol)

| isomer | ΔH relative to the lowest isomer listed (kcal/mol) |
| --- | --- |
| FC(F)(F)O[C@@H]1CC[C@@H](Cl)C1 | 0.0 |
| FC(F)(F)O[C@@H]1CC[C@H](Cl)C1 | 0.9 |

C5H6ClF2NO (±0.5 kcal/mol)

| isomer | ΔH relative to the lowest isomer listed (kcal/mol) |
| --- | --- |
| O=C1N[C@@H](CCl)[C@@H]1C(F)F | 0.0 |
| O=C1N[C@@H](C(F)F)[C@@H]1CCl | 0.6 |
| N#C[C@@](O)(CCCl)C(F)F | 5.8 |
| O=C(CCCl)/N=C/C(F)F | 8.4 |

C14H15ClO (±0.7 kcal/mol)

| isomer | ΔH relative to the lowest isomer listed (kcal/mol) |
| --- | --- |
| CC(=O)[C@@H]1CCC=C[C@H]1c1ccc(Cl)cc1 | 0.0 |
| C=C(C)[C@@H]1CC[C@H](c2ccc(Cl)cc2)C1=O | 4.9 |
| C=CC[C@@H]1CC[C@@H](c2ccc(Cl)cc2)C1=O | 7.4 |
| CC(=O)C/C=C(\c1ccc(Cl)cc1)C1CC1 | 25.9 |
| C=CC/C=C\OCC(=C)c1ccc(Cl)cc1 | 44.3 |
| C=CC(C=C)OC/C=C/c1ccc(Cl)cc1 | 47.0 |

C6H12OS (±0.4 kcal/mol)

| isomer | ΔH relative to the lowest isomer listed (kcal/mol) |
| --- | --- |
| CC(C)/C=C/[C@@H](O)S | 0.0 |
| CC/C=C/[C@@H](O)SC | 2.0 |
| CSC/C=C\CCO | 5.5 |
| CC(C)/C=C/OCS | 9.2 |
| CCCO/C=C/SC | 10.0 |
| CC/C=C\OCSC | 11.6 |

C23H43N (±0.3 kcal/mol)

| isomer | ΔH relative to the lowest isomer listed (kcal/mol) |
| --- | --- |
| CC(C)(C)[C@@H](CC[C@@H]1CCCC[C@@H]1N)[C@]12CCCC[C@H]1CCCC2 | 0.0 |
| CC(C)(C)[C@@H](CC[C@H]1CCCC[C@@H]1N)[C@]12CCCC[C@@H]1CCCC2 | 1.8 |
| CC(C)(C)[C@@H](CC[C@@H]1CCCC[C@@H]1N)[C@]12CCCC[C@@H]1CCCC2 | 5.6 |
| CC(C)(C)[C@@H](CC[C@@H]1CCCC[C@H]1N)[C@]12CCCC[C@@H]1CCCC2 | 5.8 |

C7H15NO3S (±0.5 kcal/mol)

| isomer | ΔH relative to the lowest isomer listed (kcal/mol) |
| --- | --- |
| CS(=O)(=O)CCCCCC(N)=O | 0.0 |
| CS(=O)(=O)O[C@@H]1CCC[C@@H](N)C1 | 8.5 |
| NS(=O)(=O)[C@@H]1CC[C@H](CCO)C1 | 12.8 |
| COCNC(=O)[C@@H](CO)CSC | 17.6 |
| CS(=O)(=O)[C@@H]1CCC[C@H](CO)N1 | 19.0 |
| COC(CNC(C)=O)(OC)SC | 19.7 |
| CS(=O)(=O)[C@@H]1CC[C@@H](CO)CN1 | 21.6 |
| CO[C@@H]1[C@@H](S(C)(=O)=O)CCN1C | 34.2 |
| CN(C)[C@@H]1C[C@@H](S(C)(=O)=O)CO1 | 34.6 |
| CS(=O)(=O)CC1CN(CCO)C1 | 48.3 |
| COCC/C(=N\C[S@@](C)=O)OC | 55.9 |
| CCO[C@@H]1CS[C@H]1NOCCO | 79.3 |

C10H12ClFO2 (±0.6 kcal/mol)

| isomer | ΔH relative to the lowest isomer listed (kcal/mol) |
| --- | --- |
| O[C@@H](CCCl)[C@@H](O)c1ccc(F)cc1 | 0.0 |
| O[C@H](CCF)[C@@H](O)c1ccc(Cl)cc1 | 1.3 |
| CO[C@@](O)(CCCl)c1ccc(F)cc1 | 3.7 |
| COC(F)(Cc1ccc(Cl)cc1)OC | 5.7 |
| CO[C@@](O)(CF)Cc1ccc(Cl)cc1 | 6.9 |
| Fc1ccc(COCOCCCl)cc1 | 18.5 |
| COC(CF)(OC)c1ccc(Cl)cc1 | 19.5 |
| FCCOCOCc1ccc(Cl)cc1 | 20.5 |